Reaction enthalpies from bond strengths, computed (isolated molecules, 298.15 K, bond dissociation enthalpies in kJ/mol, ±2 kJ/mol):

C#CCC1NC(=O)NC1=O + chloromethane (CCl) → methane (C) + C#CCC1(Cl)NC(=O)NC1=O; broken H-C in C#CCC1NC(=O)NC1=O 350.8, C-Cl in chloromethane (CCl) 349.7; formed H-C in methane (C) 438.0, C-Cl in C#CCC1(Cl)NC(=O)NC1=O 279.1; ΔH 700.5 - 717.1 = -16.6 kJ/mol

NC(=O)c1ccncc1C=O + chlorine (ClCl) → NC(=O)c1c(Cl)cncc1C=O + hydrogen chloride (Cl); broken C-H in NC(=O)c1ccncc1C=O 475.4, Cl-Cl in chlorine (ClCl) 242.0; formed C-Cl in NC(=O)c1c(Cl)cncc1C=O 391.5, H-Cl in hydrogen chloride (Cl) 431.1; ΔH 717.4 - 822.6 = -105.2 kJ/mol